Computed positions (bohr) and forces (hartree/bohr, ±0.00018), distorted molecules. Atoms in the order of the SMILES, hydrogens last

# S/N=C/C=C\Cc1ccccc1

Energy above the relaxed shape: 0.3092 hartree

23
positions, forces
S 9.541 -0.583 2.234 -0.0009 0.0320 0.0119
N 7.292 1.823 1.552 0.0533 -0.0164 0.0122
C 5.424 1.022 0.303 -0.0336 0.0146 -0.0080
C 3.755 2.970 -0.597 -0.1852 -0.4189 -0.0976
C 1.150 2.613 -1.656 0.2089 -0.2296 0.0853
C 0.343 -0.335 -2.238 -0.1011 0.1524 -0.0723
C -2.141 -0.778 -0.772 0.0553 0.0051 -0.2296
C -4.243 -1.220 -2.260 -0.0538 -0.0060 -0.0322
C -6.578 -1.805 -1.009 0.1711 0.0490 0.0054
C -6.085 -1.708 1.494 -0.1842 -0.0386 0.0719
C -4.138 -1.081 2.947 0.0142 -0.0067 -0.0261
C -2.025 -0.650 1.543 0.0818 0.0220 0.2520
H 11.189 1.081 3.410 -0.0145 -0.0161 -0.0097
H 4.907 -0.932 0.047 0.0047 -0.0079 -0.0053
H 3.972 4.469 -0.377 0.0857 0.4217 0.0680
H 0.389 4.081 -2.124 -0.1029 0.1584 -0.0571
H 1.602 -1.607 -1.840 0.0784 -0.0654 0.0223
H -0.027 -0.171 -4.513 0.0072 -0.0162 0.0561
H -4.178 -1.015 -4.409 0.0047 -0.0073 0.0346
H -8.054 -2.341 -1.928 -0.0963 -0.0291 -0.0466
H -8.186 -2.209 2.625 0.0633 0.0114 -0.0211
H -4.107 -1.509 4.828 -0.0027 0.0025 0.0479
H -0.058 -0.249 3.048 -0.0534 -0.0107 -0.0620

# CCCN(C)/C=C/c1ccc(N)cc1

Energy above the relaxed shape: 0.3075 hartree

32
positions, forces
C 0.097 -7.492 -5.505 0.0386 0.1589 0.0976
C -0.787 -5.611 -3.037 0.1292 0.0174 -0.0910
C 1.487 -5.488 -1.224 -0.0541 -0.0402 0.0367
N 0.701 -4.081 1.118 0.0230 -0.0174 -0.0383
C -1.384 -5.102 2.631 -0.0033 -0.0461 -0.0705
C 1.014 -1.525 0.934 -0.0376 0.0404 0.0172
C -0.455 0.219 2.250 -0.0103 0.0072 -0.0167
C -0.086 3.121 1.811 -0.1911 -0.1886 0.0971
C 1.620 4.090 0.664 0.3120 0.0584 -0.0953
C 2.157 6.611 0.450 -0.0038 0.0287 0.0125
C 0.296 8.138 1.414 0.1151 0.1478 -0.0972
N 0.276 11.017 0.630 -0.0295 -0.0200 0.0948
C -1.777 7.252 2.038 -0.2148 -0.0678 0.0661
C -2.039 4.651 2.203 -0.1344 -0.0038 0.0637
H -0.878 -7.441 -7.012 -0.0918 -0.0032 -0.0999
H 1.701 -6.427 -6.139 0.0189 0.0066 -0.0052
H 0.823 -9.092 -5.091 0.0360 -0.1166 0.0395
H -0.966 -3.659 -3.683 -0.0169 -0.0070 -0.0057
H -2.269 -6.511 -2.483 -0.0963 -0.0400 0.0528
H 3.158 -4.708 -2.041 0.0081 0.0075 -0.0041
H 1.790 -7.511 -0.650 0.0085 0.0184 -0.0007
H -1.238 -3.880 4.138 -0.0008 0.0014 0.0588
H -3.335 -4.636 1.825 0.0225 -0.0093 0.0016
H -1.147 -7.420 2.604 -0.0057 0.0655 0.0167
H 2.277 -0.692 -0.514 0.0008 -0.0170 0.0142
H -2.394 -0.389 3.093 0.0422 0.0148 -0.0097
H 3.573 3.030 0.719 -0.0369 0.0068 -0.0192
H 3.918 7.524 -0.015 0.0048 -0.0120 -0.0099
H -1.046 11.966 2.372 0.0562 -0.0333 -0.0676
H 2.093 11.380 1.185 -0.0034 0.0192 -0.0021
H -3.658 8.322 2.440 0.0435 -0.0107 -0.0079
H -4.223 3.678 3.044 0.0716 0.0337 -0.0281